Conformers, computed (gas phase, atoms numbered as in the SMILES, hydrogens last, machine-learned potential, ±0.4 kJ/mol)

O/N=C(\CCl)[C@H]1CO1:

conformer: shape, energy above the lowest (kJ/mol)
1: H9-O1-N2-C3 -179°; N2-C3-C4-Cl5 -89°; N2-C3-C6-C7 152°, 0.0
2: H9-O1-N2-C3 179°; N2-C3-C4-Cl5 104°; N2-C3-C6-C7 -70°, 17.3

CC(C)c1cccc(CCBr)c1:

1: C1-C2-C4-C5 117°; C7-C8-C9-C10 -90°; C8-C9-C10-Br11 179°, 0.0
2: C1-C2-C4-C5 -63°; C7-C8-C9-C10 90°; C8-C9-C10-Br11 -179°, 0.1
3: C1-C2-C4-C5 -120°; C7-C8-C9-C10 -79°; C8-C9-C10-Br11 -67°, 1.5
4: C1-C2-C4-C5 62°; C7-C8-C9-C10 79°; C8-C9-C10-Br11 68°, 2.2

N[C@H](F)C(=O)OCCl:

1: H9-N1-C2-F3 -59°; N1-C2-C4-O5 31°; C2-C4-O6-C7 -176°; C4-O6-C7-Cl8 83°, 0.0
2: H9-N1-C2-F3 -59°; N1-C2-C4-O5 34°; C2-C4-O6-C7 -177°; C4-O6-C7-Cl8 -178°, 5.4
3: H9-N1-C2-F3 60°; N1-C2-C4-O5 -129°; C2-C4-O6-C7 179°; C4-O6-C7-Cl8 179°, 7.0
4: H9-N1-C2-F3 110°; N1-C2-C4-O5 6°; C2-C4-O6-C7 -179°; C4-O6-C7-Cl8 -84°, 9.0

CN(C)c1ccc2ccc(C(=O)O)nc2c1:

1: C1-N2-C4-C5 18°; C9-C10-C11-O12 0°; C10-C11-O13-H27 0°; hydrogen bond O13-H···N14 1.96 Å, 0.0
2: C1-N2-C4-C5 -176°; C9-C10-C11-O12 1°; C10-C11-O13-H27 -180°, 18.3
3: C1-N2-C4-C5 -170°; C9-C10-C11-O12 0°; C10-C11-O13-H27 180°, 18.3

C=Cc1cccc(OC(C)=O)c1OC(C)=O:

1: C1-C2-C3-C4 23°; C6-C7-O8-C9 -60°; C7-O8-C9-C10 -169°; C7-C12-O13-C14 -64°; C12-O13-C14-C15 177°, 0.0
2: C1-C2-C3-C4 26°; C6-C7-O8-C9 107°; C7-O8-C9-C10 176°; C7-C12-O13-C14 -84°; C12-O13-C14-C15 179°, 1.1
3: C1-C2-C3-C4 -22°; C6-C7-O8-C9 105°; C7-O8-C9-C10 177°; C7-C12-O13-C14 -82°; C12-O13-C14-C15 176°, 2.1
4: C1-C2-C3-C4 21°; C6-C7-O8-C9 -120°; C7-O8-C9-C10 -176°; C7-C12-O13-C14 -114°; C12-O13-C14-C15 171°, 3.0
5: C1-C2-C3-C4 -150°; C6-C7-O8-C9 110°; C7-O8-C9-C10 175°; C7-C12-O13-C14 -99°; C12-O13-C14-C15 -176°, 4.1

CC(=O)N/C=C/C=C/c1ccc([N+](=O)[O-])cc1:

1: C1-C2-N4-C5 -177°; C2-N4-C5-C6 179°; C5-C6-C7-C8 180°; C7-C8-C9-C10 176°; C11-C12-N13-O14 1°, 0.0
2: C1-C2-N4-C5 0°; C2-N4-C5-C6 180°; C5-C6-C7-C8 -179°; C7-C8-C9-C10 5°; C11-C12-N13-O14 -1°, 6.1
3: C1-C2-N4-C5 177°; C2-N4-C5-C6 1°; C5-C6-C7-C8 -180°; C7-C8-C9-C10 -175°; C11-C12-N13-O14 180°, 6.6
4: C1-C2-N4-C5 179°; C2-N4-C5-C6 178°; C5-C6-C7-C8 -29°; C7-C8-C9-C10 166°; C11-C12-N13-O14 180°, 13.4